## Calculated bond strengths (isolated molecules, 298.15 K, some bonds left out, ±2 kJ/mol)

### FC(F)(F)CC=NCC1CC1

bond: radicals formed | bond dissociation enthalpy (kJ/mol)
- C-F: fluorine atom, [F] + F[C](F)CC=NCC1CC1 | 534.0
- C-C: F[C](F)F + [CH2]C=NCC1CC1 | 372.7
- C-C: [CH2]C(F)(F)F + [CH]=NCC1CC1 | 384.6
- C-N: [N]=CCC(F)(F)F + [CH2]C1CC1 | 311.1
- C-C: [CH2]N=CCC(F)(F)F + [CH]1CC1 | 365.1
- C-H: FC(F)(F)[CH]C=NCC1CC1 + hydrogen atom, [H] | 387.5
- C-H: FC(F)(F)C[C]=NCC1CC1 + hydrogen atom, [H] | 409.9
- C-H: FC(F)(F)CC=N[CH]C1CC1 + hydrogen atom, [H] | 347.7
- C-H: FC(F)(F)CC=NC[C]1CC1 + hydrogen atom, [H] | 449.1
- C-H: FC(F)(F)CC=NCC1[CH]C1 + hydrogen atom, [H] | 455.9

### COC(O)(CCl)Cc1ccc(C(F)(F)F)cc1

- C-O: methyl radical, [CH3] + [O]C(O)(CCl)Cc1ccc(C(F)(F)F)cc1 | 358.6
- C-O: methoxy radical, C[O] + O[C](CCl)Cc1ccc(C(F)(F)F)cc1 | 364.1
- C-O: CO[C](CCl)Cc1ccc(C(F)(F)F)cc1 + hydroxyl radical, [OH] | 402.3
- C-C: CO[C](O)Cc1ccc(C(F)(F)F)cc1 + [CH2]Cl | 366.5
- C-Cl: [CH2]C(O)(Cc1ccc(C(F)(F)F)cc1)OC + chlorine atom, [Cl] | 355.1
- C-C: CO[C](O)CCl + [CH2]c1ccc(C(F)(F)F)cc1 | 313.8
- C-C: [CH2]C(O)(CCl)OC + FC(F)(F)c1cc[c]cc1 | 438.5
- C-C: COC(O)(CCl)Cc1cc[c]cc1 + F[C](F)F | 463.1
- C-F: COC(O)(CCl)Cc1ccc([C](F)F)cc1 + fluorine atom, [F] | 501.4
- C-H: [CH2]OC(O)(CCl)Cc1ccc(C(F)(F)F)cc1 + hydrogen atom, [H] | 405.1
- O-H: COC([O])(CCl)Cc1ccc(C(F)(F)F)cc1 + hydrogen atom, [H] | 451.8
- C-H: COC(O)([CH]Cl)Cc1ccc(C(F)(F)F)cc1 + hydrogen atom, [H] | 410.5
- C-H: COC(O)([CH]c1ccc(C(F)(F)F)cc1)CCl + hydrogen atom, [H] | 379.9
- C-H: COC(O)(CCl)Cc1[c]cc(C(F)(F)F)cc1 + hydrogen atom, [H] | 473.2
- C-H: COC(O)(CCl)Cc1c[c]c(C(F)(F)F)cc1 + hydrogen atom, [H] | 476.7

### CCC(CC#N)C(C)=O

- C-C: methyl radical, [CH3] + [CH2]C(CC#N)C(C)=O | 375.3
- C-C: ethyl radical, [CH2]C + CC(=O)[CH]CC#N | 342.7
- C-C: CC[CH]C(C)=O + [CH2]C#N | 310.7
- C-C: [CH2]C(CC)C(C)=O + [C]#N | 504.8
- C-C: CC[CH]CC#N + acetyl radical, C[C]=O | 345.8
- C-C: CCC([C]=O)CC#N + methyl radical, [CH3] | 355.7
- C-H: [CH2]CC(CC#N)C(C)=O + hydrogen atom, [H] | 421.8
- C-H: C[CH]C(CC#N)C(C)=O + hydrogen atom, [H] | 410.4
- C-H: CC[C](CC#N)C(C)=O + hydrogen atom, [H] | 376.5
- C-H: CCC([CH]C#N)C(C)=O + hydrogen atom, [H] | 389.2
- C-H: [CH2]C(=O)C(CC)CC#N + hydrogen atom, [H] | 402.3

### CC(Cl)CCc1ccc(Cl)cc1

- C-C: methyl radical, [CH3] + Cl[CH]CCc1ccc(Cl)cc1 | 373.9
- C-Cl: C[CH]CCc1ccc(Cl)cc1 + chlorine atom, [Cl] | 362.0
- C-C: C[CH]Cl + [CH2]Cc1ccc(Cl)cc1 | 375.0
- C-C: [CH2]C(C)Cl + [CH2]c1ccc(Cl)cc1 | 327.0
- C-C: [CH2]CC(C)Cl + Clc1cc[c]cc1 | 437.8
- C-Cl: CC(Cl)CCc1cc[c]cc1 + chlorine atom, [Cl] | 406.6
- C-H: [CH2]C(Cl)CCc1ccc(Cl)cc1 + hydrogen atom, [H] | 425.4
- C-H: C[C](Cl)CCc1ccc(Cl)cc1 + hydrogen atom, [H] | 402.9
- C-H: CC(Cl)[CH]Cc1ccc(Cl)cc1 + hydrogen atom, [H] | 415.2
- C-H: CC(Cl)C[CH]c1ccc(Cl)cc1 + hydrogen atom, [H] | 371.8
- C-H: CC(Cl)CCc1[c]cc(Cl)cc1 + hydrogen atom, [H] | 470.9
- C-H: CC(Cl)CCc1c[c]c(Cl)cc1 + hydrogen atom, [H] | 478.4

### CN(C)c1ncc(S(C)(=O)=O)cn1

- C-N: methyl radical, [CH3] + C[N]c1ncc(S(C)(=O)=O)cn1 | 362.7
- C-N: C[N]C + CS(=O)(=O)c1cn[c]nc1 | 447.3
- C-S: CN(C)c1nc[c]cn1 + C[S](=O)=O | 360.3
- C-S: CN(C)c1ncc([S](=O)=O)cn1 + methyl radical, [CH3] | 301.0
- C-H: [CH2]N(C)c1ncc(S(C)(=O)=O)cn1 + hydrogen atom, [H] | 383.3
- C-H: CN(C)c1n[c]c(S(C)(=O)=O)cn1 + hydrogen atom, [H] | 447.0
- C-H: [CH2]S(=O)(=O)c1cnc(N(C)C)nc1 + hydrogen atom, [H] | 434.4

### O=CCCc1cccc(-c2ccccc2)c1

- C-C: formyl radical, [CH]=O + [CH2]Cc1cccc(-c2ccccc2)c1 | 353.4
- C-C: [CH2]C=O + [CH2]c1cccc(-c2ccccc2)c1 | 298.1
- C-C: [CH2]CC=O + [c]1cccc(-c2ccccc2)c1 | 430.8
- C-C: O=CCCc1c[c]ccc1 + phenyl radical, [c]1ccccc1 | 494.8
- C-H: O=[C]CCc1cccc(-c2ccccc2)c1 + hydrogen atom, [H] | 373.6
- C-H: O=C[CH]Cc1cccc(-c2ccccc2)c1 + hydrogen atom, [H] | 379.2
- C-H: O=CC[CH]c1cccc(-c2ccccc2)c1 + hydrogen atom, [H] | 370.3
- C-H: O=CCCc1[c]ccc(-c2ccccc2)c1 + hydrogen atom, [H] | 470.9
- C-H: O=CCCc1c[c]cc(-c2ccccc2)c1 + hydrogen atom, [H] | 470.5
- C-H: O=CCCc1cc[c]c(-c2ccccc2)c1 + hydrogen atom, [H] | 471.6
- C-H: O=CCCc1cccc(-c2[c]cccc2)c1 + hydrogen atom, [H] | 471.7
- C-H: O=CCCc1cccc(-c2c[c]ccc2)c1 + hydrogen atom, [H] | 471.0
- C-H: O=CCCc1cccc(-c2cc[c]cc2)c1 + hydrogen atom, [H] | 472.3
- C-H: O=CCCc1[c]c(-c2ccccc2)ccc1 + hydrogen atom, [H] | 471.2

### C=C(C)CC(=NC)c1cccs1

- C-C: C=[C]CC(=NC)c1cccs1 + methyl radical, [CH3] | 416.3
- C-C: C=[C]C + [CH2]C(=NC)c1cccs1 | 374.7
- C-C: [CH2]C(=C)C + CN=[C]c1cccs1 | 308.5
- C-N: C=C(C)CC(=[N])c1cccs1 + methyl radical, [CH3] | 311.8
- C-C: C=C(C)C[C]=NC + [c]1cccs1 | 452.8
- C-H: [CH]=C(C)CC(=NC)c1cccs1 + hydrogen atom, [H] | 470.0
- C-H: [CH2]C(=C)CC(=NC)c1cccs1 + hydrogen atom, [H] | 372.9
- C-H: C=C(C)[CH]C(=NC)c1cccs1 + hydrogen atom, [H] | 357.7
- C-H: [CH2]N=C(CC(=C)C)c1cccs1 + hydrogen atom, [H] | 342.3
- C-H: C=C(C)CC(=NC)c1[c]ccs1 + hydrogen atom, [H] | 480.2
- C-H: C=C(C)CC(=NC)c1c[c]cs1 + hydrogen atom, [H] | 482.2
- C-H: C=C(C)CC(=NC)c1cc[c]s1 + hydrogen atom, [H] | 489.9

### C#CCOO

- C-O: C#C[CH2] + [O]O | 236.4
- O-O: C#CC[O] + hydroxyl radical, [OH] | 189.9
- C-H: [C]#CCOO + hydrogen atom, [H] | 558.4
- O-H: C#CCO[O] + hydrogen atom, [H] | 365.3